**Conformers, computed (gas phase, atoms numbered as in the SMILES, hydrogens last, ±0.1 kcal/mol)**

C=C(C)CC(=O)/N=C/C(=O)OC

conformer: shape | energy above the lowest (kcal/mol)
1: C1-C2-C4-C5 -106°; C2-C4-C5-O6 -97°; C4-C5-N7-C8 -103°; N7-C8-C9-O10 176°; C8-C9-O11-C12 179° | 0.00
2: C1-C2-C4-C5 -114°; C2-C4-C5-O6 9°; C4-C5-N7-C8 125°; N7-C8-C9-O10 178°; C8-C9-O11-C12 -179° | 0.73
3: C1-C2-C4-C5 87°; C2-C4-C5-O6 -134°; C4-C5-N7-C8 -118°; N7-C8-C9-O10 172°; C8-C9-O11-C12 179° | 0.79
4: C1-C2-C4-C5 -108°; C2-C4-C5-O6 -82°; C4-C5-N7-C8 127°; N7-C8-C9-O10 -177°; C8-C9-O11-C12 -179° | 1.00

C=C(C)CC(=O)/N=C\C(=O)OC

1: C1-C2-C4-C5 -114°; C2-C4-C5-O6 11°; C4-C5-N7-C8 99°; N7-C8-C9-O10 -13°; C8-C9-O11-C12 -180° | 0.00
2: C1-C2-C4-C5 -109°; C2-C4-C5-O6 -3°; C4-C5-N7-C8 -99°; N7-C8-C9-O10 15°; C8-C9-O11-C12 -180° | 0.44
3: C1-C2-C4-C5 99°; C2-C4-C5-O6 112°; C4-C5-N7-C8 103°; N7-C8-C9-O10 -2°; C8-C9-O11-C12 -180° | 0.67
4: C1-C2-C4-C5 -112°; C2-C4-C5-O6 -76°; C4-C5-N7-C8 99°; N7-C8-C9-O10 -13°; C8-C9-O11-C12 -180° | 0.70
5: C1-C2-C4-C5 -105°; C2-C4-C5-O6 -94°; C4-C5-N7-C8 -93°; N7-C8-C9-O10 157°; C8-C9-O11-C12 177° | 1.02

C[C@H](CC1CC1)C[N+](=O)[O-]

1: C1-C2-C3-C4 176°; C2-C3-C4-C5 92°; C1-C2-C7-N8 -59°; C2-C7-N8-O9 -64° | 0.00
2: C1-C2-C3-C4 66°; C2-C3-C4-C5 149°; C1-C2-C7-N8 -177°; C2-C7-N8-O9 60° | 0.13
3: C1-C2-C3-C4 -54°; C2-C3-C4-C5 -87°; C1-C2-C7-N8 -172°; C2-C7-N8-O9 -117° | 0.21
4: C1-C2-C3-C4 176°; C2-C3-C4-C5 -145°; C1-C2-C7-N8 65°; C2-C7-N8-O9 -88° | 0.44
5: C1-C2-C3-C4 64°; C2-C3-C4-C5 -162°; C1-C2-C7-N8 -58°; C2-C7-N8-O9 -63° | 0.47